## Reaction energies (computed, gas phase, 298.15 K, from a machine-learned potential, ±0.02 eV)

reaction                                          heat of reaction (eV)  ΔG (eV)  log10 K
C=CCCC(=S)OC + BrBr -> COC(=S)CCC(Br)CBr          -1.254                 -0.742   12.5
C=C(C)CO[SiH3] + ClCl -> C=C(CCl)CO[SiH3] + Cl    -1.186                 -1.166   19.7
OCC1CCCC1O + ClCl -> OCC1CCC(Cl)C1O + Cl          -1.407                 -1.374   23.2
CC(Br)C(F)(F)F + ClCl -> CC(Cl)(Br)C(F)(F)F + Cl  -1.017                 -0.975   16.5
CC(O)([SiH3])C#N + O -> CC(O)([SiH3])C(N)=O       -0.991                 -0.501   8.5
NC=CC=C[SiH3] + Br -> NC=CC(Br)C[SiH3]            -0.544                 -0.085   1.4